Relaxed molecules: computed positions (Å); atoms in the order of the SMILES, hydrogens last

# N/C(=C/C(F)(F)F)C1CC1

Bonds of each atom but hydrogen, with their lengths:
N1: C2 1.381, H11 1.004, H12 1.006
C2: N1 1.381, C3 1.346, C8 1.490
C3: C2 1.346, C4 1.481, H13 1.081
C4: C3 1.481, F5 1.342, F6 1.349, F7 1.342
F5: C4 1.342
F6: C4 1.349
F7: C4 1.342
C8: C2 1.490, C9 1.502, C10 1.506, H14 1.081
C9: C8 1.502, C10 1.502, H15 1.079, H16 1.079
C10: C8 1.506, C9 1.502, H17 1.080, H18 1.079

Double bond: C2=C3

C2=C3 E: N1 and C4 on opposite sides

atom  x (Å)   y (Å)   z (Å)
N1    1.817   1.090   0.094
C2    0.732   0.348   -0.329
C3    0.865   -0.629  -1.245
C4    -0.231  -1.530  -1.671
F5    -1.407  -0.909  -1.851
F6    -0.473  -2.533  -0.802
F7    0.083   -2.116  -2.837
C8    -0.558  0.699   0.328
C9    -1.199  -0.244  1.305
C10   -0.590  1.038   1.795
H11   1.601   2.000   0.460
H12   2.637   1.066   -0.489
H13   1.821   -0.835  -1.705
H14   -1.238  1.249   -0.308
H15   -2.274  -0.330  1.278
H16   -0.670  -1.159  1.520
H17   -1.251  1.832   2.111
H18   0.335   0.962   2.346

# C(=C/Oc1ccccc1)/C=N/c1ccncc1

Bonds of each atom but hydrogen, with their lengths:
C1: C2 1.340, C10 1.446, H18 1.079
C2: C1 1.340, O3 1.359, H19 1.082
O3: C2 1.359, C4 1.379
C4: O3 1.379, C5 1.389, C9 1.389
C5: C4 1.389, C6 1.388, H20 1.079
C6: C5 1.388, C7 1.392, H21 1.080
C7: C6 1.392, C8 1.389, H22 1.080
C8: C7 1.389, C9 1.392, H23 1.082
C9: C4 1.389, C8 1.392, H24 1.080
C10: C1 1.446, N11 1.282, H25 1.092
N11: C10 1.282, C12 1.403
C12: N11 1.403, C13 1.393, C17 1.394
C13: C12 1.393, C14 1.389, H26 1.081
C14: C13 1.389, N15 1.335, H27 1.083
N15: C14 1.335, C16 1.338
C16: N15 1.338, C17 1.387, H28 1.082
C17: C12 1.394, C16 1.387, H29 1.080

Double bonds: C1=C2, C10=N11
Aromatic bonds: C4:C5, C4:C9, C5:C6, C6:C7, C7:C8, C8:C9, C12:C13, C12:C17, C13:C14, C14:N15, N15:C16, C16:C17

C1=C2 Z: C10 and O3 on the same side
C10=N11 E: C1 and C12 on opposite sides

atom  x (Å)   y (Å)   z (Å)
C1    -0.605  -1.381  1.259
C2    -1.087  -1.637  0.035
O3    -0.586  -1.024  -1.070
C4    -1.416  -0.938  -2.168
C5    -0.805  -0.985  -3.414
C6    -1.587  -0.866  -4.555
C7    -2.966  -0.708  -4.452
C8    -3.560  -0.657  -3.198
C9    -2.789  -0.767  -2.044
C10   0.404   -0.379  1.522
N11   0.834   -0.185  2.714
C12   1.839   0.779   2.888
C13   2.978   0.841   2.088
C14   3.931   1.815   2.359
N15   3.829   2.710   3.344
C16   2.735   2.630   4.110
C17   1.731   1.689   3.938
H18   -0.983  -1.949  2.095
H19   -1.858  -2.374  -0.149
H20   0.265   -1.114  -3.472
H21   -1.117  -0.904  -5.527
H22   -3.570  -0.617  -5.343
H23   -4.629  -0.519  -3.109
H24   -3.244  -0.694  -1.067
H25   0.765   0.210   0.676
H26   3.131   0.130   1.288
H27   4.827   1.877   1.753
H28   2.664   3.357   4.908
H29   0.874   1.659   4.594

# COCCCSC

Bonds of each atom but hydrogen, with their lengths:
C1: O2 1.408, H8 1.086, H9 1.094, H10 1.094
O2: C1 1.408, C3 1.413
C3: O2 1.413, C4 1.512, H11 1.096, H12 1.095
C4: C3 1.512, C5 1.524, H13 1.091, H14 1.093
C5: C4 1.524, S6 1.807, H15 1.088, H16 1.092
S6: C5 1.807, C7 1.801
C7: S6 1.801, H17 1.088, H18 1.087, H19 1.088

atom  x (Å)   y (Å)   z (Å)
C1    2.003   2.040   1.257
O2    1.099   0.968   1.380
C3    0.009   1.104   0.491
C4    -0.866  -0.122  0.626
C5    -0.142  -1.411  0.258
S6    0.342   -1.538  -1.478
C7    -1.279  -1.772  -2.227
H8    2.812   1.866   1.960
H9    2.411   2.096   0.243
H10   1.521   2.994   1.492
H11   -0.561  2.008   0.734
H12   0.376   1.197   -0.536
H13   -1.754  0.008   0.006
H14   -1.206  -0.196  1.662
H15   0.786   -1.484  0.822
H16   -0.754  -2.281  0.504
H17   -1.118  -1.917  -3.293
H18   -1.918  -0.904  -2.087
H19   -1.763  -2.657  -1.820

# CC(=O)N/C=C/C=N

Bonds of each atom but hydrogen, with their lengths:
C1: C2 1.507, H9 1.089, H10 1.088, H11 1.085
C2: C1 1.507, O3 1.212, N4 1.377
O3: C2 1.212
N4: C2 1.377, C5 1.384, H12 1.005
C5: N4 1.384, C6 1.340, H13 1.080
C6: C5 1.340, C7 1.450, H14 1.084
C7: C6 1.450, N8 1.279, H15 1.094
N8: C7 1.279, H16 1.017

Double bonds: C2=O3, C5=C6, C7=N8

C5=C6 E: N4 and C7 on opposite sides

atom  x (Å)   y (Å)   z (Å)
C1    2.692   -1.724  -0.005
C2    1.228   -1.499  0.274
O3    0.508   -2.356  0.739
N4    0.755   -0.251  -0.063
C5    -0.572  0.107   0.099
C6    -1.069  1.311   -0.217
C7    -2.473  1.614   -0.017
N8    -2.950  2.762   -0.318
H9    2.782   -2.333  -0.903
H10   3.242   -0.797  -0.151
H11   3.121   -2.278  0.824
H12   1.397   0.427   -0.434
H13   -1.182  -0.684  0.510
H14   -0.449  2.099   -0.629
H15   -3.081  0.808   0.404
H16   -3.945  2.794   -0.110